## Reaction energies (computed, gas phase, 298.15 K, machine-learned potential, ±2 kJ/mol)

| reaction | ΔH (kJ/mol) | Gibbs energy of reaction (kJ/mol) | log10 K |
| --- | --- | --- | --- |
| C=CC(CC)OC=N + O (water) ⇌ CCC(OC=N)C(C)O | -56 | -2 | 0.4 |
| C=CC(CC)OC=N + ClCl (chlorine) ⇌ C=CC(Cl)(CC)OC=N + Cl (hydrogen chloride) | -120 | -117 | 20.5 |
| C=CC(CCl)OC=N + BrBr (bromine) ⇌ N=COC(CCl)C(Br)CBr | -119 | -69 | 12.1 |
| C=CC(CCl)OC=N + Br (hydrogen bromide) ⇌ CC(Br)C(CCl)OC=N | -84 | -37 | 6.5 |